Calculated conformers (gas phase, atoms numbered as in the SMILES, hydrogens last, machine-learned potential, ±0.004 eV)

CC[C@H]1C[C@]23CCC(OC)(OC)[C@@H]2OC[C@H]3C[C@H]1C:

conformer: shape | energy above the lowest (eV)
1: C1-C2-C3-C4 48°; C7-C8-O9-C10 -170°; C7-C8-O11-C12 -68°; C2 on C3 axial; C6 on C5 axial; C13 on C5 equatorial; C15 on C16 equatorial; C19 on C18 equatorial | 0.000
2: C1-C2-C3-C4 62°; C7-C8-O9-C10 -171°; C7-C8-O11-C12 -68° | 0.010
3: C1-C2-C3-C4 167°; C7-C8-O9-C10 -171°; C7-C8-O11-C12 -67° | 0.018
4: C1-C2-C3-C4 62°; C7-C8-O9-C10 172°; C7-C8-O11-C12 69° | 0.033
5: C1-C2-C3-C4 167°; C7-C8-O9-C10 69°; C7-C8-O11-C12 172° | 0.040

CC[C@H]1C[C@H]2[C@@H](C[C@](/C=N\O)(OCCNC)C[C@H]2N)S1:

1: C1-C2-C3-C4 74°; C7-C8-C9-N10 -18°; C9-N10-O11-H34 179°; C7-C8-O12-C13 58°; C8-O12-C13-C14 163°; C4 on C5 equatorial; S20 on C6 equatorial; C9 on C8 axial; O12 on C8 equatorial; N19 on C18 axial | 0.000
2: C1-C2-C3-C4 73°; C7-C8-C9-N10 -170°; C9-N10-O11-H34 179°; C7-C8-O12-C13 74°; C8-O12-C13-C14 -175°; C4 on C5 equatorial; S20 on C6 equatorial; C9 on C8 axial; O12 on C8 equatorial; N19 on C18 axial | 0.037
3: C1-C2-C3-C4 75°; C7-C8-C9-N10 -164°; C9-N10-O11-H34 14°; C7-C8-O12-C13 62°; C8-O12-C13-C14 -109°; C4 on C5 equatorial; S20 on C6 equatorial; C9 on C8 axial; O12 on C8 equatorial; N19 on C18 axial; hydrogen bond O11-H···O12 1.80 Å | 0.070
4: C1-C2-C3-C4 -180°; C7-C8-C9-N10 -17°; C9-N10-O11-H34 -180°; C7-C8-O12-C13 62°; C8-O12-C13-C14 -110°; C4 on C5 equatorial; S20 on C6 equatorial; C9 on C8 axial; O12 on C8 equatorial; N19 on C18 axial | 0.071
5: C1-C2-C3-C4 -54°; C7-C8-C9-N10 -170°; C9-N10-O11-H34 -179°; C7-C8-O12-C13 73°; C8-O12-C13-C14 -176°; C4 on C5 equatorial; S20 on C6 equatorial; C9 on C8 axial; O12 on C8 equatorial; N19 on C18 axial | 0.111

CC[C@H]1C[C@H]2[C@@H](N)C[C@](/C=N/O)(OCCNC)C[C@@H]2S1:

1: C1-C2-C3-C4 64°; C5-C6-N7-H31 70°; C8-C9-C10-N11 126°; C10-N11-O12-H36 -179°; C8-C9-O13-C14 -177°; C4 on C5 equatorial; N7 on C6 axial; C10 on C9 axial; O13 on C9 equatorial; S20 on C19 equatorial | 0.000
2: C1-C2-C3-C4 -58°; C5-C6-N7-H31 -67°; C8-C9-C10-N11 129°; C10-N11-O12-H36 -179°; C8-C9-O13-C14 -178°; C4 on C5 equatorial; N7 on C6 axial; C10 on C9 axial; O13 on C9 equatorial; S20 on C19 equatorial | 0.033
3: C1-C2-C3-C4 178°; C5-C6-N7-H31 -43°; C8-C9-C10-N11 -3°; C10-N11-O12-H36 179°; C8-C9-O13-C14 56°; C4 on C5 equatorial; N7 on C6 axial; C10 on C9 axial; O13 on C9 equatorial; S20 on C19 equatorial; hydrogen bond N7-H···N11 2.19 Å | 0.076
4: C1-C2-C3-C4 177°; C5-C6-N7-H31 -65°; C8-C9-C10-N11 140°; C10-N11-O12-H36 179°; C8-C9-O13-C14 -173°; C4 on C5 equatorial; N7 on C6 axial; C10 on C9 axial; O13 on C9 equatorial; S20 on C19 equatorial | 0.084
5: C1-C2-C3-C4 64°; C5-C6-N7-H31 -67°; C8-C9-C10-N11 130°; C10-N11-O12-H36 -179°; C8-C9-O13-C14 -176°; C4 on C5 equatorial; N7 on C6 axial; C10 on C9 axial; O13 on C9 equatorial; S20 on C19 equatorial | 0.111

CC[C@H]1C[C@H]2[C@@H](N)C[C@](/C=N\O)(OCCNC)C[C@@H]2S1:

1: C1-C2-C3-C4 -58°; C5-C6-N7-H31 -170°; C8-C9-C10-N11 -62°; C10-N11-O12-H36 -178°; C8-C9-O13-C14 -179°; C4 on C5 equatorial; N7 on C6 axial; C10 on C9 axial; O13 on C9 equatorial; S20 on C19 equatorial | 0.000
2: C1-C2-C3-C4 64°; C5-C6-N7-H31 -77°; C8-C9-C10-N11 -164°; C10-N11-O12-H36 12°; C8-C9-O13-C14 61°; C4 on C5 equatorial; N7 on C6 axial; C10 on C9 axial; O13 on C9 equatorial; S20 on C19 equatorial; hydrogen bond O12-H···O13 1.82 Å | 0.006
3: C1-C2-C3-C4 65°; C5-C6-N7-H31 -179°; C8-C9-C10-N11 -159°; C10-N11-O12-H36 8°; C8-C9-O13-C14 62°; C4 on C5 equatorial; N7 on C6 axial; C10 on C9 axial; O13 on C9 equatorial; S20 on C19 equatorial; hydrogen bond O12-H···O13 1.80 Å | 0.016
4: C1-C2-C3-C4 -57°; C5-C6-N7-H31 -63°; C8-C9-C10-N11 -168°; C10-N11-O12-H36 -178°; C8-C9-O13-C14 73°; C4 on C5 equatorial; N7 on C6 axial; C10 on C9 axial; O13 on C9 equatorial; S20 on C19 equatorial | 0.094
5: C1-C2-C3-C4 178°; C5-C6-N7-H31 -75°; C8-C9-C10-N11 -61°; C10-N11-O12-H36 -179°; C8-C9-O13-C14 150°; C4 on C5 equatorial; N7 on C6 axial; C10 on C9 axial; O13 on C9 equatorial; S20 on C19 equatorial | 0.099

CC[C@H]1C[C@H]2[C@@H](N)C[C@@](/C=N/O)(OCCNC)C[C@@H]2S1:

1: C1-C2-C3-C4 64°; C5-C6-N7-H31 -165°; C8-C9-C10-N11 -124°; C10-N11-O12-H36 180°; C8-C9-O13-C14 174°; C4 on C5 equatorial; N7 on C6 axial; C10 on C9 equatorial; O13 on C9 axial; S20 on C19 equatorial; hydrogen bond N7-H···O13 2.20 Å | 0.000
2: C1-C2-C3-C4 63°; C5-C6-N7-H31 57°; C8-C9-C10-N11 -7°; C10-N11-O12-H36 180°; C8-C9-O13-C14 -60°; C4 on C5 equatorial; N7 on C6 axial; C10 on C9 equatorial; O13 on C9 axial; S20 on C19 equatorial | 0.048
3: C1-C2-C3-C4 177°; C5-C6-N7-H31 -156°; C8-C9-C10-N11 -120°; C10-N11-O12-H36 -180°; C8-C9-O13-C14 175°; C4 on C5 equatorial; N7 on C6 axial; C10 on C9 equatorial; O13 on C9 axial; S20 on C19 equatorial; hydrogen bond N7-H···O13 2.15 Å | 0.060
4: C1-C2-C3-C4 177°; C5-C6-N7-H31 70°; C8-C9-C10-N11 -119°; C10-N11-O12-H36 -180°; C8-C9-O13-C14 177°; C4 on C5 equatorial; N7 on C6 axial; C10 on C9 equatorial; O13 on C9 axial; S20 on C19 equatorial; hydrogen bond N7-H···O13 2.18 Å | 0.070
5: C1-C2-C3-C4 177°; C5-C6-N7-H31 -70°; C8-C9-C10-N11 -4°; C10-N11-O12-H36 -179°; C8-C9-O13-C14 -60°; C4 on C5 equatorial; N7 on C6 axial; C10 on C9 equatorial; O13 on C9 axial; S20 on C19 equatorial | 0.160

CC[C@H]1C[C@H]2[C@]3(CO/C=N/O)CCC[C@@H](N)[C@H]3S[C@@]12SC:

1: C1-C2-C3-C4 69°; C5-C6-C7-O8 -63°; C6-C7-O8-C9 170°; C7-O8-C9-N10 -1°; C9-N10-O11-H34 -179°; C5 on C6 equatorial; C7 on C6 axial; N16 on C15 axial; S18 on C17 equatorial | 0.000
2: C1-C2-C3-C4 70°; C5-C6-C7-O8 -61°; C6-C7-O8-C9 174°; C7-O8-C9-N10 0°; C9-N10-O11-H34 -179°; C5 on C6 equatorial; C7 on C6 axial; N16 on C15 axial; S18 on C17 equatorial | 0.058
3: C1-C2-C3-C4 71°; C5-C6-C7-O8 -76°; C6-C7-O8-C9 171°; C7-O8-C9-N10 -2°; C9-N10-O11-H34 -179°; C5 on C6 equatorial; C7 on C6 axial; N16 on C15 axial; S18 on C17 equatorial | 0.069
4: C1-C2-C3-C4 -176°; C5-C6-C7-O8 66°; C6-C7-O8-C9 -175°; C7-O8-C9-N10 1°; C9-N10-O11-H34 179°; C5 on C6 equatorial; C7 on C6 axial; N16 on C15 axial; S18 on C17 equatorial | 0.135
5: C1-C2-C3-C4 -22°; C5-C6-C7-O8 -62°; C6-C7-O8-C9 171°; C7-O8-C9-N10 -1°; C9-N10-O11-H34 -179°; C5 on C6 equatorial; C7 on C6 axial; N16 on C15 axial; S18 on C17 equatorial | 0.176